Calculated enthalpies of isomers (gas phase, 298.15 K)

C13H15NO (±0.011 eV)

isomer,relative enthalpy (eV)
NC(=O)c1cccc(/C=C/CC2CC2)c1,0.000
NC(=O)c1cccc(/C=C\CC2CC2)c1,0.077

C5H7ClO (±0.007 eV)

isomer,relative enthalpy (eV)
C/C=C/[C@H](Cl)C=O,0.000
C/C=C\[C@H](Cl)C=O,0.059

C5H2F3N3O2 (±0.02 eV)

isomer,relative enthalpy (eV)
O=[N+]([O-])c1ccnc(C(F)(F)F)n1,1.820
O=[N+]([O-])c1ncc(C(F)(F)F)cn1,1.884
O=[N+]([O-])c1nnccc1C(F)(F)F,2.966
O=[N+]([O-])c1cnc(C(F)(F)F)cn1,1.963
O=[N+]([O-])c1nccc(C(F)(F)F)n1,1.850
O=C(OC(F)(F)F)c1nccnn1,0.000
O=[N+]([O-])c1cnc(C(F)(F)F)nc1,1.839
O=[N+]([O-])c1ccc(C(F)(F)F)nn1,2.786

C6H11NO (±0.008 eV)

isomer,relative enthalpy (eV)
O[N@]1C[C@H]1C1CCC1,0.000
O[N@]1C[C@@H]1C1CCC1,0.082

C12H16BBrN4O5 (±0.014 eV)

isomer,relative enthalpy (eV)
C=C[C@@]1(Nc2nnc(O)c(N)c2Br)C[C@](B(O)O)(C(=O)OC)C1,0.000
C=C[C@@]1(Nc2nnc(O)c(N)c2Br)C[C@@](B(O)O)(C(=O)OC)C1,0.074

C7H14O2S (±0.009 eV)

isomer,relative enthalpy (eV)
C=C(C)C[C@H](CO)[S@@](C)=O,0.032
C=C(C)C[C@H](CO)[S@](C)=O,0.000